Isomers, computed (gas phase, 298.15 K)

C7H11NO (±0.19 kcal/mol)

isomer: ΔH relative to the lowest isomer listed (kcal/mol)
- O=CC/N=C\CC1CC1: 2.8
- O=CC/N=C/CC1CC1: 0.0

C9H12N4O5S (±0.8 kcal/mol)

- NC(=O)[C@H]1CC[C@H](S(=O)(=O)N[C@H]2Cc3nonc32)O1: 85.4
- CC(=O)Nc1cc(S(C)(=O)=O)nnc1CC[N+](=O)[O-]: 72.1
- CS(=O)(=O)Cc1c([N+](=O)[O-])ncc(CN)c1C(N)=O: 51.8
- C[C@H](n1cnnn1)[C@]1(C(=O)OC(=O)O)COCSC1: 17.8
- COC(=O)N1COC[C@]1(S)COC(=O)n1cncn1: 2.6
- CNC(=O)n1cnc2c1C[C@H](S(=O)(=O)CC(N)=O)O2: 0.0

C9H13OP (±0.2 kcal/mol)

- CP(C)/C=C/C=C\C=C/C=O: 4.6
- CP(C)/C=C/C=C/C=C\C=O: 2.7
- CP(C)/C=C/C=C\C=C\C=O: 1.6
- CP(C)/C=C/C=C/C=C/C=O: 0.0

C11H16 (±0.5 kcal/mol)

- C#CC[C@H]1C=C(C(C)(C)C)C1: 28.7
- C=CC[C@H]1CCC=C1C1CC1: 5.6
- C=CCC1=CCC[C@H]1CC=C: 0.0

C12H14N4O2S (±0.8 kcal/mol)

- O=S(=O)(N[C@H]1CCCN1)c1ccc2ccnnc2c1: 24.7
- C[C@H](CC(=O)[C@@H]1CCc2ncoc2N1)c1ncns1: 0.0

C9H10S (±0.5 kcal/mol)

- C#C/C=C/C=C/C=C\SC: 58.8
- C=Cc1ccc(SC)cc1: 0.0

C9H12F2N2O2S (±0.7 kcal/mol)

- OCCc1cc(SCC(F)F)nc(CO)n1: 1.2
- C[C@H](c1ccccn1)[C@@H](C(F)F)S(N)(=O)=O: 0.0

C8H9FN2O2 (±0.6 kcal/mol)

- CONC(=O)Nc1ccc(F)cc1: 43.4
- Fc1cncnc1O[C@H]1CCOC1: 36.0
- N[C@H](Nc1ccc(F)cc1)C(=O)O: 5.8
- NCN(C(=O)O)c1ccc(F)cc1: 0.0